Electron affinities of radicals (computed, gas phase, 298.15 K, ±0.4 kcal/mol)

radical: anion, electron affinity (kcal/mol)
[O]C1CCCCCC1: [O-]C1CCCCCC1, 45.1
[O]C1CCCCCCC1: [O-]C1CCCCCCC1, 45.0
[O]C1CCCN1: [O-]C1CCCN1, 47.3
OC1CCC[N]1: OC1CCC[N-]1, 27.7